## Bonds broken and formed, calculated (gas phase, 298.15 K, bond dissociation enthalpies in kJ/mol, machine-learned potential, ±2 kJ/mol)

CC(C)(C)c1nc(N)c[nH]1 + S -> Nc1c[nH]c(S)n1 + CC(C)C
Broken: C-C in CC(C)(C)c1nc(N)c[nH]1 447.3, S-H in S 380.5
Formed: C-S in Nc1c[nH]c(S)n1 385.6, C-H in CC(C)C 404.9
ΔH = 827.8 - 790.5 = 37.3 kJ/mol

NCCC=Cc1cccc(C2CC2)c1 + O -> OC1CC1 + NCCC=Cc1ccccc1
Broken: C-C in NCCC=Cc1cccc(C2CC2)c1 467.6, O-H in O 496.4
Formed: C-O in OC1CC1 429.6, C-H in NCCC=Cc1ccccc1 470.7
ΔH = 964.0 - 900.3 = 63.7 kJ/mol

CSCC(=O)OCN(C)C + O -> CSCC(=O)O + CN(C)CO
Broken: C-O in CSCC(=O)OCN(C)C 415.4, O-H in O 496.4
Formed: C-O in CSCC(=O)O 453.4, O-H in CN(C)CO 438.5
ΔH = 911.8 - 891.9 = 19.9 kJ/mol

C#CCC=CCOC(C)=O + S -> CC(=O)OS + C#CCC=CC
Broken: O-C in C#CCC=CCOC(C)=O 309.8, S-H in S 380.5
Formed: O-S in CC(=O)OS 255.4, C-H in C#CCC=CC 366.5
ΔH = 690.3 - 621.9 = 68.4 kJ/mol

N#Cc1ccc(C(N)=O)s1 + O -> N#Cc1ccc(C(=O)O)s1 + N
Broken: C-N in N#Cc1ccc(C(N)=O)s1 411.4, O-H in O 496.4
Formed: C-O in N#Cc1ccc(C(=O)O)s1 455.7, N-H in N 448.6
ΔH = 907.8 - 904.3 = 3.5 kJ/mol